Weakest bonds (calculated, gas phase, 298.15 K, from a machine-learned potential, ±0.5 kcal/mol)

molecule	weakest bond	bond dissociation enthalpy (kcal/mol)
CC(=O)OCCCCO[N+](=O)[O-]	N-O	41.2